**Heats of reaction (computed, isolated molecules, 298.15 K, ±0.03 eV)**

reaction: type; reaction enthalpy (eV); Gibbs energy of reaction (eV)
- CS(=O)(=O)c1nc2ccc(F)cc2[nH]1 + ClCl → CS(=O)(=O)c1nc2cc(Cl)c(F)cc2[nH]1 + Cl: chlorination of the aromatic ring; -1.113; -1.088
- CS(=O)(=O)c1nc2ccc(F)cc2[nH]1 + O[N+](=O)[O-] → CS(=O)(=O)c1nc2cc([N+](=O)[O-])c(F)cc2[nH]1 + O: nitration of the aromatic ring with nitric acid; -0.959; -0.898
- CS(=O)(=O)c1nc2ccc(F)cc2[nH]1 + O[N+](=O)[O-] → CS(=O)(=O)c1nc2c([N+](=O)[O-])cc(F)cc2[nH]1 + O: nitration of the aromatic ring with nitric acid; -1.015; -0.956
- CS(=O)(=O)c1nc2ccc(F)cc2[nH]1 + ClCl → O=S(=O)(CCl)c1nc2ccc(F)cc2[nH]1 + Cl: chlorination of a saturated carbon; -0.983; -0.947
- CS(=O)(=O)c1nc2ccc(F)cc2[nH]1 + ClCl → CS(=O)(=O)c1nc2c(Cl)cc(F)cc2[nH]1 + Cl: chlorination of the aromatic ring; -1.176; -1.153
- O=Cc1cccc(C(=O)CCO)c1 + C#N → N#CC(O)(CCO)c1cccc(C=O)c1: addition of hydrogen cyanide to the carbonyl group; -0.375; 0.122
- O=Cc1cccc(C(=O)CCO)c1 + ClCl → O=Cc1cccc(C(=O)CCO)c1Cl + Cl: chlorination of the aromatic ring; -0.948; -0.922
- O=Cc1cccc(C(=O)CCO)c1 + ClCl → O=Cc1cccc(C(=O)CC(O)Cl)c1 + Cl: chlorination of a saturated carbon; -1.426; -1.375
- O=Cc1cccc(C(=O)CCO)c1 + O[N+](=O)[O-] → O=Cc1cccc(C(=O)CCO)c1[N+](=O)[O-] + O: nitration of the aromatic ring with nitric acid; -0.784; -0.737
- O=Cc1cccc(C(=O)CCO)c1 + CN → CN=C(CCO)c1cccc(C=O)c1 + O: imine formation with methylamine; 0.013; 0.073
- O=Cc1cccc(C(=O)CCO)c1 + OO → O=C(O)c1cccc(C(=O)CCO)c1 + O: oxidation of the C(=O)-H group with hydrogen peroxide; -3.788; -3.726
- O=Cc1cccc(C(=O)CCO)c1 + CO → COC(O)(CCO)c1cccc(C=O)c1: addition of methanol to the carbonyl group; -0.372; 0.201
- O=Cc1cccc(C(=O)CCO)c1 + O → O=C(CCO)c1cccc(C(O)O)c1: hydration of the carbonyl group; -0.172; 0.323
- CN=CCc1ccc(C)cc1 + O[N+](=O)[O-] → CN=CCc1ccc(C)c([N+](=O)[O-])c1 + O: nitration of the aromatic ring with nitric acid; -1.221; -1.118
- CN=CCc1ccc(C)cc1 + C → C=NC + CCc1ccc(C)cc1: exchange of groups with methane; 0.353; 0.268
- CN=CCc1ccc(C)cc1 + ClCl → CN=CCc1ccc(CCl)cc1 + Cl: chlorination of a saturated carbon; -1.186; -1.141
- CN=CCc1ccc(C)cc1 + ClCl → CN=CCc1ccc(C)c(Cl)c1 + Cl: chlorination of the aromatic ring; -1.319; -1.264
- CN=CCc1ccc(C)cc1 + [H][H] → CNCCc1ccc(C)cc1: hydrogenation of the C=N bond; -0.883; -0.496
- CN=CCc1ccc(C)cc1 + ClCl → CN=CC(Cl)c1ccc(C)cc1 + Cl: chlorination of a saturated carbon; -1.233; -1.204
- CN=CCc1ccc(C)cc1 + ClCl → CN=CCc1ccc(C)cc1Cl + Cl: chlorination of the aromatic ring; -1.270; -1.242
- CN=CCc1ccc(C)cc1 + O[N+](=O)[O-] → CN=CCc1ccc(C)cc1[N+](=O)[O-] + O: nitration of the aromatic ring with nitric acid; -1.274; -1.187